## Computed reaction thermochemistry (isolated molecules, 298.15 K, from a machine-learned potential, ±0.9 kcal/mol)

reaction: type | ΔH (kcal/mol) | ΔG (kcal/mol)
Sc1ccnc(Br)n1 + nitric acid (O[N+](=O)[O-]) ⇌ O=[N+]([O-])c1cnc(Br)nc1S + water (O): nitration of the aromatic ring with nitric acid | -24.2 | -22.5
Sc1ccnc(Br)n1 + hydrogen chloride (Cl) ⇌ Sc1ccnc(Cl)n1 + hydrogen bromide (Br): exchange of bromine for chlorine | 0.2 | 0.2
Sc1ccnc(Br)n1 + chlorine (ClCl) ⇌ Sc1cc(Cl)nc(Br)n1 + hydrogen chloride (Cl): chlorination of the aromatic ring | -29.7 | -29.2
Sc1ccnc(Br)n1 + nitric acid (O[N+](=O)[O-]) ⇌ O=[N+]([O-])c1cc(S)nc(Br)n1 + water (O): nitration of the aromatic ring with nitric acid | -24.8 | -23.4
Sc1nccc(-c2ccccc2)n1 + nitric acid (O[N+](=O)[O-]) ⇌ O=[N+]([O-])c1ccc(-c2ccnc(S)n2)cc1 + water (O): nitration of the aromatic ring with nitric acid | -29.7 | -28.3
Sc1nccc(-c2ccccc2)n1 + chlorine (ClCl) ⇌ Sc1nc(Cl)cc(-c2ccccc2)n1 + hydrogen chloride (Cl): chlorination of the aromatic ring | -30.7 | -30.2
Sc1nccc(-c2ccccc2)n1 + chlorine (ClCl) ⇌ Sc1nccc(-c2ccc(Cl)cc2)n1 + hydrogen chloride (Cl): chlorination of the aromatic ring | -29.3 | -28.8
Sc1nccc(-c2ccccc2)n1 + nitric acid (O[N+](=O)[O-]) ⇌ O=[N+]([O-])c1cnc(S)nc1-c1ccccc1 + water (O): nitration of the aromatic ring with nitric acid | -21.9 | -20.6
c1ccc(-c2nccc(C3CC3)n2)cc1 + chlorine (ClCl) ⇌ Clc1ccc(-c2nccc(C3CC3)n2)cc1 + hydrogen chloride (Cl): chlorination of the aromatic ring | -29.8 | -29.3
c1ccc(-c2nccc(C3CC3)n2)cc1 + chlorine (ClCl) ⇌ ClC1(c2ccnc(-c3ccccc3)n2)CC1 + hydrogen chloride (Cl): chlorination of a saturated carbon | -27.8 | -26.8
c1ccc(-c2nccc(C3CC3)n2)cc1 + hydrogen ([H][H]) ⇌ CCCc1ccnc(-c2ccccc2)n1: opening of the three-membered ring with hydrogen | -33.8 | -26.0
c1ccc(-c2nccc(C3CC3)n2)cc1 + chlorine (ClCl) ⇌ Clc1cc(C2CC2)nc(-c2ccccc2)n1 + hydrogen chloride (Cl): chlorination of the aromatic ring | -29.6 | -29.0
c1ccc(Cc2ccnc(C3CC3)n2)cc1 + chlorine (ClCl) ⇌ Clc1ccccc1Cc1ccnc(C2CC2)n1 + hydrogen chloride (Cl): chlorination of the aromatic ring | -29.9 | -28.9
c1ccc(Cc2ccnc(C3CC3)n2)cc1 + hydrogen ([H][H]) ⇌ CC(C)c1nccc(Cc2ccccc2)n1: opening of the three-membered ring with hydrogen | -35.3 | -27.5
c1ccc(Cc2ccnc(C3CC3)n2)cc1 + chlorine (ClCl) ⇌ ClC1CC1c1nccc(Cc2ccccc2)n1 + hydrogen chloride (Cl): chlorination of a saturated carbon | -27.8 | -27.1
c1ccc(Cc2ccnc(C3CC3)n2)cc1 + hydrogen ([H][H]) ⇌ CCCc1nccc(Cc2ccccc2)n1: opening of the three-membered ring with hydrogen | -34.1 | -26.2
C#Cc1cc(-c2ccccc2)nc(C(=O)O)n1 + nitric acid (O[N+](=O)[O-]) ⇌ C#Cc1cc(-c2ccccc2[N+](=O)[O-])nc(C(=O)O)n1 + water (O): nitration of the aromatic ring with nitric acid | -24.1 | -22.4
C#Cc1cc(-c2ccccc2)nc(C(=O)O)n1 ⇌ C#Cc1cc(-c2ccccc2)ncn1 + carbon dioxide (O=C=O): loss of carbon dioxide | -7.6 | -18.5
C#Cc1cc(-c2ccccc2)nc(C(=O)O)n1 + nitric acid (O[N+](=O)[O-]) ⇌ C#Cc1nc(C(=O)O)nc(-c2ccccc2)c1[N+](=O)[O-] + water (O): nitration of the aromatic ring with nitric acid | -18.2 | -16.8
C#Cc1cc(-c2ccccc2)nc(C(=O)O)n1 + methane (C) ⇌ C#Cc1cc(-c2ccccc2)nc(C)n1 + formic acid (O=CO): exchange of groups with methane | 2.9 | 0.0
C#Cc1cc(-c2ccccc2)nc(O)n1 + nitric acid (O[N+](=O)[O-]) ⇌ C#Cc1cc(-c2cccc([N+](=O)[O-])c2)nc(O)n1 + water (O): nitration of the aromatic ring with nitric acid | -30.0 | -28.4
C#Cc1cc(-c2ccccc2)nc(O)n1 + chlorine (ClCl) ⇌ C#Cc1cc(-c2ccc(Cl)cc2)nc(O)n1 + hydrogen chloride (Cl): chlorination of the aromatic ring | -29.3 | -28.8
C#Cc1cc(-c2ccccc2)nc(O)n1 + hydrogen ([H][H]) ⇌ C=Cc1cc(-c2ccccc2)nc(O)n1: hydrogenation of the C#C bond to C=C | -45.0 | -36.0
C#Cc1cc(-c2ccccc2)nc(O)n1 + nitric acid (O[N+](=O)[O-]) ⇌ C#Cc1nc(O)nc(-c2ccccc2)c1[N+](=O)[O-] + water (O): nitration of the aromatic ring with nitric acid | -19.7 | -18.4